## Computed enthalpies of isomers (isolated molecules, 298.15 K)

### C6H15BrSi (±1.5 kJ/mol)

{"isomer": "CC[C@H](Br)[Si](C)(C)C", "delta_h_relative_to_the_lowest_isomer_listed_kj_per_mol": 0.0}
{"isomer": "C[Si](C)(C)CCCBr", "delta_h_relative_to_the_lowest_isomer_listed_kj_per_mol": 6.6}
{"isomer": "CC(C)(C)[C@H](Br)C[SiH3]", "delta_h_relative_to_the_lowest_isomer_listed_kj_per_mol": 114.6}
{"isomer": "CC(C)(C)C[C@H]([SiH3])Br", "delta_h_relative_to_the_lowest_isomer_listed_kj_per_mol": 127.1}

### C18H14N2S (±4 kJ/mol)

{"isomer": "Sc1cccn1Cc1cccc2c1ncc1ccccc12", "delta_h_relative_to_the_lowest_isomer_listed_kj_per_mol": 0.0}
{"isomer": "C(=C\\c1nccs1)/c1cccc(/N=C/c2ccccc2)c1", "delta_h_relative_to_the_lowest_isomer_listed_kj_per_mol": 99.0}
{"isomer": "C(=C\\c1cc2ccccc2c2c1CCS2)/c1ccnnc1", "delta_h_relative_to_the_lowest_isomer_listed_kj_per_mol": 126.6}
{"isomer": "C#C[C@H]1C[C@H](/C=C/c2ccc3ccc(C#N)cc3n2)CS1", "delta_h_relative_to_the_lowest_isomer_listed_kj_per_mol": 233.7}

### C12H20O2 (±1 kJ/mol)

{"isomer": "C=C[C@H](OC/C=C/C(C)(C)C)[C@H]1CO1", "delta_h_relative_to_the_lowest_isomer_listed_kj_per_mol": 0.0}
{"isomer": "C=C[C@H](OC/C=C/C(C)(C)C)[C@@H]1CO1", "delta_h_relative_to_the_lowest_isomer_listed_kj_per_mol": 0.1}
{"isomer": "C=C[C@H](OC/C=C\\C(C)(C)C)[C@@H]1CO1", "delta_h_relative_to_the_lowest_isomer_listed_kj_per_mol": 17.4}
{"isomer": "C=C[C@H](OC/C=C\\C(C)(C)C)[C@H]1CO1", "delta_h_relative_to_the_lowest_isomer_listed_kj_per_mol": 18.0}

### C15H23ClO2S (±1.2 kJ/mol)

{"isomer": "O=C([C@H]1CCCOC1)[C@H]1CC[C@]2(Cl)CCSC[C@H]2C1", "delta_h_relative_to_the_lowest_isomer_listed_kj_per_mol": 0.0}
{"isomer": "O=C([C@H]1CCCOC1)[C@H]1CC[C@@]2(Cl)CCSC[C@@H]2C1", "delta_h_relative_to_the_lowest_isomer_listed_kj_per_mol": 22.0}
{"isomer": "O=C([C@H]1CCCOC1)[C@H]1CC[C@]2(Cl)CCSC[C@@H]2C1", "delta_h_relative_to_the_lowest_isomer_listed_kj_per_mol": 26.6}
{"isomer": "O=C([C@H]1CCCOC1)[C@H]1CC[C@@]2(Cl)CCSC[C@H]2C1", "delta_h_relative_to_the_lowest_isomer_listed_kj_per_mol": 27.9}

### C11H15BrN2OS2 (±1.1 kJ/mol)

{"isomer": "CN[C@H]1SCOC[C@H]1Sc1cc(C)cnc1Br", "delta_h_relative_to_the_lowest_isomer_listed_kj_per_mol": 0.0}
{"isomer": "CN[C@H]1SCOC[C@@H]1Sc1cc(C)cnc1Br", "delta_h_relative_to_the_lowest_isomer_listed_kj_per_mol": 3.9}

### C18H35NS2Si (±1.3 kJ/mol)

{"isomer": "C[Si](C)(C)[C@H]1CCCCC[C@H]1S[C@@H]1C[C@H]2CNCCS[C@H]2C1", "delta_h_relative_to_the_lowest_isomer_listed_kj_per_mol": 0.0}
{"isomer": "C[Si](C)(C)[C@H]1CCCCC[C@H]1S[C@H]1C[C@@H]2CNCCS[C@@H]2C1", "delta_h_relative_to_the_lowest_isomer_listed_kj_per_mol": 6.4}
{"isomer": "C[Si](C)(C)[C@H]1CCCCC[C@H]1S[C@H]1C[C@@H]2CNCCS[C@H]2C1", "delta_h_relative_to_the_lowest_isomer_listed_kj_per_mol": 9.8}
{"isomer": "C[Si](C)(C)[C@H]1CCCCC[C@H]1S[C@H]1C[C@H]2CNCCS[C@H]2C1", "delta_h_relative_to_the_lowest_isomer_listed_kj_per_mol": 15.2}

### C10H12 (±1.9 kJ/mol)

{"isomer": "c1ccc2c(c1)CCCC2", "delta_h_relative_to_the_lowest_isomer_listed_kj_per_mol": 0.0}
{"isomer": "C=C(C)c1ccc(C)cc1", "delta_h_relative_to_the_lowest_isomer_listed_kj_per_mol": 60.8}
{"isomer": "C1=CC=CC(C2CC2)C=C1", "delta_h_relative_to_the_lowest_isomer_listed_kj_per_mol": 239.7}

### C5H9F3O5S (±1 kJ/mol)

{"isomer": "CS(=O)(=O)C[C@H](O)[C@@H](O)OC(F)(F)F", "delta_h_relative_to_the_lowest_isomer_listed_kj_per_mol": 0.0}
{"isomer": "CS(=O)(=O)C[C@H](O)[C@H](O)OC(F)(F)F", "delta_h_relative_to_the_lowest_isomer_listed_kj_per_mol": 0.3}